Computed conformers (gas phase, atoms numbered as in the SMILES, hydrogens last, ±0.4 kJ/mol)

COS(=O)(=O)c1cccc([SiH3])c1

conformer: shape, relative energy (kJ/mol)
- 1: C1-O2-S3-O4 172°; O2-S3-C6-C7 -74°, 0.00
- 2: C1-O2-S3-O4 -41°; O2-S3-C6-C7 -106°, 0.42
- 3: C1-O2-S3-O4 174°; O2-S3-C6-C7 107°, 0.44
- 4: C1-O2-S3-O4 62°; O2-S3-C6-C7 -88°, 4.39
- 5: C1-O2-S3-O4 67°; O2-S3-C6-C7 86°, 4.43

CC(C)(C)C1=C[C@H](c2ccc(N)cc2)C1

- 1: C1-C2-C5-C6 122°; C6-C7-C8-C9 143°; C10-C11-N12-H29 -155°, 0.00
- 2: C1-C2-C5-C6 0°; C6-C7-C8-C9 144°; C10-C11-N12-H29 155°, 0.07
- 3: C1-C2-C5-C6 -118°; C6-C7-C8-C9 -28°; C10-C11-N12-H29 -27°, 0.28

C[S@](=O)C1=CCC[C@@H]1c1ccc(Cl)cc1

- 1: C1-S2-C4-C5 117°; C7-C8-C9-C10 112°, 0.00
- 2: C1-S2-C4-C5 115°; C7-C8-C9-C10 130°, 1.82
- 3: C1-S2-C4-C5 -121°; C7-C8-C9-C10 85°, 9.53

CS(=O)(=O)c1c(Br)csc1[C@H](O)c1ccncn1

- 1: C1-S2-C5-C6 -67°; S9-C10-C11-O12 32°; C10-C11-O12-H24 -113°; C10-C11-C13-C14 -71°; hydrogen bond O12-H···N18 1.91 Å, 0.00
- 2: C1-S2-C5-C6 -67°; S9-C10-C11-O12 32°; C10-C11-O12-H24 -122°; C10-C11-C13-C14 -63°; hydrogen bond O12-H···N18 1.90 Å, 0.03
- 3: C1-S2-C5-C6 -73°; S9-C10-C11-O12 -115°; C10-C11-O12-H24 -65°; C10-C11-C13-C14 154°; hydrogen bond O12-H···O4 1.89 Å, 2.32
- 4: C1-S2-C5-C6 -69°; S9-C10-C11-O12 116°; C10-C11-O12-H24 80°; C10-C11-C13-C14 111°; hydrogen bond O12-H···O4 1.90 Å, 8.18
- 5: C1-S2-C5-C6 -87°; S9-C10-C11-O12 98°; C10-C11-O12-H24 -109°; C10-C11-C13-C14 -70°; hydrogen bond O12-H···N18 1.99 Å, 13.59

CN(C)CN(C)C(=O)CC(C)(C)C

- 1: C1-N2-C4-N5 170°; N2-C4-N5-C6 -62°; C4-N5-C7-O8 5°; N5-C7-C9-C10 176°; C7-C9-C10-C11 63°, 0.00
- 2: C1-N2-C4-N5 71°; N2-C4-N5-C6 73°; C4-N5-C7-O8 5°; N5-C7-C9-C10 -102°; C7-C9-C10-C11 -56°, 0.81
- 3: C1-N2-C4-N5 170°; N2-C4-N5-C6 -61°; C4-N5-C7-O8 -171°; N5-C7-C9-C10 177°; C7-C9-C10-C11 62°, 1.20
- 4: C1-N2-C4-N5 -70°; N2-C4-N5-C6 -65°; C4-N5-C7-O8 -173°; N5-C7-C9-C10 95°; C7-C9-C10-C11 57°, 1.81
- 5: C1-N2-C4-N5 -61°; N2-C4-N5-C6 108°; C4-N5-C7-O8 -176°; N5-C7-C9-C10 163°; C7-C9-C10-C11 -57°, 2.72

c1cc(Nc2cc3cn[nH]c3cn2)cnn1

- 1: C2-C3-N4-C5 -3°; C3-N4-C5-C6 -38°, 0.00
- 2: C2-C3-N4-C5 -2°; C3-N4-C5-C6 -180°, 1.11
- 3: C2-C3-N4-C5 -173°; C3-N4-C5-C6 35°, 2.73
- 4: C2-C3-N4-C5 -166°; C3-N4-C5-C6 -168°, 7.18